## Conformers (calculated, isolated molecules, atoms numbered as in the SMILES, hydrogens last, from a machine-learned potential, ±0.4 kJ/mol)

### CO/N=C/C=C\c1cccs1

conformer: shape | energy above the lowest (kJ/mol)
- 1: C1-O2-N3-C4 -179°; N3-C4-C5-C6 -178°; C5-C6-C7-C8 -179° | 0.0
- 2: C1-O2-N3-C4 180°; N3-C4-C5-C6 -174°; C5-C6-C7-C8 34° | 2.2
- 3: C1-O2-N3-C4 180°; N3-C4-C5-C6 7°; C5-C6-C7-C8 -7° | 15.8

### CO/N=C\C=C/c1cccs1

- 1: C1-O2-N3-C4 178°; N3-C4-C5-C6 172°; C5-C6-C7-C8 170° | 0.0
- 2: C1-O2-N3-C4 177°; N3-C4-C5-C6 168°; C5-C6-C7-C8 -32° | 0.9